**Reaction enthalpies from bond strengths (calculated, isolated molecules, 298.15 K, bond dissociation enthalpies in kJ/mol, machine-learned potential, ±2 kJ/mol)**

CC(=O)CC(C)(O)O + ClCl -> CC(O)(O)Cl + CC(=O)CCl; broken C-C in CC(=O)CC(C)(O)O 357.1, Cl-Cl in ClCl 242.0; formed C-Cl in CC(O)(O)Cl 354.7, C-Cl in CC(=O)CCl 318.9; ΔH 599.1 - 673.6 = -74.5 kJ/mol